Conformers, computed (isolated molecules, atoms numbered as in the SMILES, hydrogens last, from a machine-learned potential, ±0.1 kcal/mol)

CC(C)(C)[C@](NN)(C(=O)O)S(=O)(=O)c1ncnc(C#N)n1:

conformer,shape,energy above the lowest (kcal/mol)
1,C1-C2-C5-N6 63°; C2-C5-N6-N7 -163°; C5-N6-N7-H32 -74°; C2-C5-C8-O9 -66°; C5-C8-O10-H34 25°,0.00
2,C1-C2-C5-N6 168°; C2-C5-N6-N7 -176°; C5-N6-N7-H32 -82°; C2-C5-C8-O9 -92°; C5-C8-O10-H34 11°; hydrogen bond N7-H···O12 2.27 Å,1.42
3,C1-C2-C5-N6 -165°; C2-C5-N6-N7 177°; C5-N6-N7-H32 -141°; C2-C5-C8-O9 115°; C5-C8-O10-H34 -177°,3.32
4,C1-C2-C5-N6 -40°; C2-C5-N6-N7 90°; C5-N6-N7-H32 -141°; C2-C5-C8-O9 122°; C5-C8-O10-H34 -178°; hydrogen bond N6-H···O9 2.07 Å,5.90
5,C1-C2-C5-N6 156°; C2-C5-N6-N7 59°; C5-N6-N7-H32 39°; C2-C5-C8-O9 -84°; C5-C8-O10-H34 5°; hydrogen bond N6-H···O12 2.26 Å; hydrogen bond N7-H···O13 2.30 Å,6.68

CC(C)(C)[C@](O)(Br)c1ncsc1Cl:

conformer,shape,energy above the lowest (kcal/mol)
1,C1-C2-C5-O6 176°; C2-C5-O6-H23 130°; C2-C5-C8-N9 -108°; hydrogen bond O6-H···N9 1.94 Å,0.00
2,C1-C2-C5-O6 169°; C2-C5-O6-H23 179°; C2-C5-C8-N9 19°,1.59
3,C1-C2-C5-O6 55°; C2-C5-O6-H23 67°; C2-C5-C8-N9 78°,5.49

CC(C)(C)[C@](O)([C@@H](O)c1nc(C(=O)O)cs1)n1cnnn1:

conformer,shape,energy above the lowest (kcal/mol)
1,C1-C2-C5-O6 -74°; C2-C5-O6-H31 -79°; C2-C5-C7-O8 63°; C5-C7-O8-H33 126°; C5-C7-C9-N10 -114°; hydrogen bond O8-H···N10 1.94 Å,0.00
2,C1-C2-C5-O6 46°; C2-C5-O6-H31 -162°; C2-C5-C7-O8 62°; C5-C7-O8-H33 174°; C5-C7-C9-N10 -50°; hydrogen bond O6-H···N10 1.91 Å,0.64
3,C1-C2-C5-O6 170°; C2-C5-O6-H31 -143°; C2-C5-C7-O8 142°; C5-C7-O8-H33 103°; C5-C7-C9-N10 -93°; hydrogen bond O6-H···O8 1.80 Å; hydrogen bond O8-H···N10 1.98 Å,1.76
4,C1-C2-C5-O6 172°; C2-C5-O6-H31 99°; C2-C5-C7-O8 -64°; C5-C7-O8-H33 120°; C5-C7-C9-N10 -118°; hydrogen bond O6-H···N21 1.96 Å; hydrogen bond O8-H···N10 2.00 Å,2.42
5,C1-C2-C5-O6 61°; C2-C5-O6-H31 92°; C2-C5-C7-O8 76°; C5-C7-O8-H33 44°; C5-C7-C9-N10 118°; hydrogen bond O6-H···N21 2.02 Å; hydrogen bond O8-H···O6 2.09 Å; hydrogen bond O14-H···N10 2.10 Å,3.57

CC(C)(C)[C@](O)(CO)c1nc(NCCl)nc2c1S[C@H](C#N)S2:

conformer,shape,energy above the lowest (kcal/mol)
1,C1-C2-C5-O6 45°; C2-C5-O6-H32 -161°; C2-C5-C7-O8 169°; C5-C7-O8-H35 -175°; C2-C5-C9-N10 72°; hydrogen bond O6-H···O8 2.05 Å,0.00
2,C1-C2-C5-O6 -177°; C2-C5-O6-H32 92°; C2-C5-C7-O8 -173°; C5-C7-O8-H35 -56°; C2-C5-C9-N10 -92°; hydrogen bond O6-H···N10 1.95 Å,0.25
3,C1-C2-C5-O6 -57°; C2-C5-O6-H32 94°; C2-C5-C7-O8 -173°; C5-C7-O8-H35 -57°; C2-C5-C9-N10 -92°; hydrogen bond O6-H···N10 1.94 Å,0.62
4,C1-C2-C5-O6 -57°; C2-C5-O6-H32 93°; C2-C5-C7-O8 -173°; C5-C7-O8-H35 -56°; C2-C5-C9-N10 -91°; hydrogen bond O6-H···N10 1.95 Å,0.72

CC(C)(C)[C@](O)(CO)c1nc(NCCl)nc2c1S[C@@H](C#N)S2:

conformer,shape,energy above the lowest (kcal/mol)
1,C1-C2-C5-O6 177°; C2-C5-O6-H32 -157°; C2-C5-C7-O8 170°; C5-C7-O8-H35 -172°; C2-C5-C9-N10 84°; hydrogen bond O6-H···O8 2.02 Å,0.00
2,C1-C2-C5-O6 -179°; C2-C5-O6-H32 96°; C2-C5-C7-O8 -175°; C5-C7-O8-H35 -57°; C2-C5-C9-N10 -94°; hydrogen bond O6-H···N10 1.91 Å,2.87
3,C1-C2-C5-O6 -60°; C2-C5-O6-H32 12°; C2-C5-C7-O8 73°; C5-C7-O8-H35 50°; C2-C5-C9-N10 83°,3.51
4,C1-C2-C5-O6 61°; C2-C5-O6-H32 103°; C2-C5-C7-O8 81°; C5-C7-O8-H35 43°; C2-C5-C9-N10 -95°; hydrogen bond O6-H···N10 1.90 Å; hydrogen bond O8-H···O6 2.04 Å,3.72
5,C1-C2-C5-O6 62°; C2-C5-O6-H32 96°; C2-C5-C7-O8 81°; C5-C7-O8-H35 42°; C2-C5-C9-N10 -93°; hydrogen bond O6-H···N10 1.92 Å; hydrogen bond O8-H···O6 2.04 Å,5.13

CC(C)(C)C(O)(O)CC#CC1CCCC1:

conformer,shape,energy above the lowest (kcal/mol)
1,C1-C2-C5-O6 -179°; C2-C5-O6-H25 -171°; C2-C5-O7-H26 172°; C2-C5-C8-C9 179°,0.00
2,C1-C2-C5-O6 -174°; C2-C5-O6-H25 72°; C2-C5-O7-H26 169°; C2-C5-C8-C9 -166°,0.39
3,C1-C2-C5-O6 60°; C2-C5-O6-H25 171°; C2-C5-O7-H26 -170°; C2-C5-C8-C9 -180°,0.50
4,C1-C2-C5-O6 -170°; C2-C5-O6-H25 59°; C2-C5-O7-H26 -180°; C2-C5-C8-C9 -67°,2.69
5,C1-C2-C5-O6 -60°; C2-C5-O6-H25 170°; C2-C5-O7-H26 61°; C2-C5-C8-C9 -77°,3.08